## Conformers (computed, gas phase, atoms numbered as in the SMILES, hydrogens last, ±0.4 kJ/mol)

### N#Cc1ccc(C/C(CCO)=N\O)cc1

conformer: shape | energy above the lowest (kJ/mol)
1: C5-C6-C7-C8 -107°; C6-C7-C8-C9 80°; C7-C8-C9-C10 -173°; C8-C9-C10-O11 -66°; C9-C10-O11-H24 65°; hydrogen bond O11-H···N12 2.18 Å | 0.0
2: C5-C6-C7-C8 -123°; C6-C7-C8-C9 79°; C7-C8-C9-C10 -171°; C8-C9-C10-O11 -66°; C9-C10-O11-H24 65°; hydrogen bond O11-H···N12 2.17 Å | 0.1
3: C5-C6-C7-C8 61°; C6-C7-C8-C9 79°; C7-C8-C9-C10 -178°; C8-C9-C10-O11 64°; C9-C10-O11-H24 -66°; hydrogen bond O11-H···N12 2.20 Å | 1.1
4: C5-C6-C7-C8 -109°; C6-C7-C8-C9 72°; C7-C8-C9-C10 -117°; C8-C9-C10-O11 -70°; C9-C10-O11-H24 45°; hydrogen bond O11-H···N12 2.08 Å | 6.2
5: C5-C6-C7-C8 -54°; C6-C7-C8-C9 -68°; C7-C8-C9-C10 -54°; C8-C9-C10-O11 -50°; C9-C10-O11-H24 -53° | 8.4

### N/C=C/C=N\[SiH3]

1: H7-N1-C2-C3 -161°; C2-C3-C4-N5 -179° | 0.0
2: H7-N1-C2-C3 158°; C2-C3-C4-N5 -22° | 14.2

### C=C(CO/C=C/CC(=O)O)S(C)(=O)=O

1: C1-C2-C3-O4 -116°; C2-C3-O4-C5 -179°; C3-O4-C5-C6 -1°; C5-C6-C7-C8 -128°; C6-C7-C8-O9 -14° | 0.0
2: C1-C2-C3-O4 115°; C2-C3-O4-C5 177°; C3-O4-C5-C6 1°; C5-C6-C7-C8 115°; C6-C7-C8-O9 -121° | 1.0
3: C1-C2-C3-O4 125°; C2-C3-O4-C5 -78°; C3-O4-C5-C6 2°; C5-C6-C7-C8 127°; C6-C7-C8-O9 14° | 1.5
4: C1-C2-C3-O4 8°; C2-C3-O4-C5 -82°; C3-O4-C5-C6 8°; C5-C6-C7-C8 -110°; C6-C7-C8-O9 9° | 3.7
5: C1-C2-C3-O4 -16°; C2-C3-O4-C5 -77°; C3-O4-C5-C6 1°; C5-C6-C7-C8 -112°; C6-C7-C8-O9 106° | 4.5

### C=C(CO/C=C\CC(=O)O)S(C)(=O)=O

1: C1-C2-C3-O4 115°; C2-C3-O4-C5 -67°; C3-O4-C5-C6 165°; C5-C6-C7-C8 -114°; C6-C7-C8-O9 10° | 0.0
2: C1-C2-C3-O4 1°; C2-C3-O4-C5 -80°; C3-O4-C5-C6 170°; C5-C6-C7-C8 -86°; C6-C7-C8-O9 16° | 2.5
3: C1-C2-C3-O4 118°; C2-C3-O4-C5 163°; C3-O4-C5-C6 159°; C5-C6-C7-C8 -144°; C6-C7-C8-O9 -7° | 4.8
4: C1-C2-C3-O4 -115°; C2-C3-O4-C5 -164°; C3-O4-C5-C6 -164°; C5-C6-C7-C8 -137°; C6-C7-C8-O9 -12° | 6.2
5: C1-C2-C3-O4 117°; C2-C3-O4-C5 162°; C3-O4-C5-C6 174°; C5-C6-C7-C8 132°; C6-C7-C8-O9 14° | 6.4

### COc1ccc(C(=O)CC(=O)C2CC2)cc1

1: C1-O2-C3-C4 180°; C5-C6-C7-O8 -6°; C6-C7-C9-C10 77°; C7-C9-C10-O11 -119°; C9-C10-C12-C13 147° | 0.0
2: C1-O2-C3-C4 0°; C5-C6-C7-O8 5°; C6-C7-C9-C10 -77°; C7-C9-C10-O11 119°; C9-C10-C12-C13 -153° | 0.9
3: C1-O2-C3-C4 -1°; C5-C6-C7-O8 179°; C6-C7-C9-C10 180°; C7-C9-C10-O11 -114°; C9-C10-C12-C13 142° | 8.2
4: C1-O2-C3-C4 -1°; C5-C6-C7-O8 -1°; C6-C7-C9-C10 -175°; C7-C9-C10-O11 112°; C9-C10-C12-C13 -140° | 8.3

### C=CO/N=C(/C(=O)O)c1nn(C#N)nc1[N+](=O)[O-]

1: C1-C2-O3-N4 179°; C2-O3-N4-C5 180°; N4-C5-C6-O7 -174°; C5-C6-O8-H22 -180°; N4-C5-C9-N10 61° | 0.0
2: C1-C2-O3-N4 -177°; C2-O3-N4-C5 179°; N4-C5-C6-O7 173°; C5-C6-O8-H22 -180°; N4-C5-C9-N10 -57° | 0.0
3: C1-C2-O3-N4 -180°; C2-O3-N4-C5 -180°; N4-C5-C6-O7 177°; C5-C6-O8-H22 0°; N4-C5-C9-N10 -58°; hydrogen bond O8-H···N4 2.09 Å | 0.6
4: C1-C2-O3-N4 0°; C2-O3-N4-C5 179°; N4-C5-C6-O7 -174°; C5-C6-O8-H22 180°; N4-C5-C9-N10 59° | 2.7
5: C1-C2-O3-N4 5°; C2-O3-N4-C5 -177°; N4-C5-C6-O7 -175°; C5-C6-O8-H22 1°; N4-C5-C9-N10 58°; hydrogen bond O8-H···N4 2.09 Å | 3.5